Calculated tautomeric equilibria (isolated molecules, 298.15 K, ±0.3 to 0.8 kcal/mol):

tautomer A: tautomer B; ΔH (A to B) (kcal/mol); ΔG (A to B) (kcal/mol); B at equilibrium (%)
C#Cc1cncc(NC(C)=O)c1: C#Cc1cncc(NC(=C)O)c1; 24.1; 24.7; <1
C#Cc1cncc(NC(C)=O)c1: C#Cc1cncc(N=C(C)O)c1; 9.6; 10.3; <1
CC1c2c(c[nH]c2O)CCC1(C=NO)C(F)(F)F: CC1C2C(=CN=C2O)CCC1(CN=O)C(F)(F)F; 20.2; 20.7; <1
CC1c2c(c[nH]c2O)CCC1(C=NO)C(F)(F)F: CC1C2C(=O)NC=C2CCC1(CN=O)C(F)(F)F; 7.7; 8.0; <1
CC1c2c(c[nH]c2O)CCC1(C=NO)C(F)(F)F: CC1C2C(=O)NC=C2CCC1(C=NO)C(F)(F)F; -8.6; -8.3; >99
CC1c2c(c[nH]c2O)CCC1(C=NO)C(F)(F)F: CC1c2c(c[nH]c2O)CCC1(CN=O)C(F)(F)F; 14.5; 14.6; <1
C=C(C)NC(N)=O: C=C(C)N=C(N)O; 12.0; 12.2; <1
C=C(C)NC(N)=O: CC(C)=NC(=N)O; 12.0; 11.2; <1
C=C(C)NC(N)=O: C=C(C)NC(=N)O; 16.0; 15.9; <1
C=C(C)NC(N)=O: CC(C)=NC(N)=O; -2.4; -3.3; >99
CC(=O)OCNc1cccc(O)c1: CC(=O)OCN=C1C=CC=C(O)C1; 26.0; 25.5; <1
CC(=O)OCNc1cccc(O)c1: CC(=O)OCNC1=CC(=O)C=CC1; 12.2; 11.8; <1
CC(=O)OCNc1cccc(O)c1: CC(=O)OCN=C1C=CCC(=O)C1; 21.3; 20.6; <1
CC(=O)OCNc1cccc(O)c1: C=C(O)OCN=C1CC=CC(=O)C1; 48.2; 48.3; <1
Nc1cccc(C(=O)NCCc2ccccc2)c1: Nc1cccc(C(O)=NCCc2ccccc2)c1; 15.4; 14.7; <1
O=Cc1cccc(CC[N+](=O)[O-])c1: O=Cc1cccc(CC=[N+]([O-])O)c1; 11.7; 11.5; <1
NCc1cc(O)[nH]n1: NCc1cc(=O)[nH][nH]1; 1.0; 1.7; 5
NCc1cc(O)[nH]n1: NCC1=NN=C(O)C1; 10.0; 10.3; <1
NCc1cc(O)[nH]n1: NCC1=NNC(=O)C1; -3.8; -3.9; >99
NCc1cc(O)[nH]n1: NCc1cc(O)n[nH]1; -4.8; -4.3; >99
CC(=O)c1ccc2c(C(C)(C)C)c[nH]c2c1: CC(=O)c1ccc2c(c1)N=CC2C(C)(C)C; 11.2; 11.3; <1
CC(=O)c1ccc2c(C(C)(C)C)c[nH]c2c1: C=C(O)c1ccc2c(C(C)(C)C)c[nH]c2c1; 13.2; 13.5; <1
CC(=O)c1ccc2c(C(C)(C)C)c[nH]c2c1: C=C(O)C1C=CC2=C(C(C)(C)C)C=NC2=C1; 47.2; 47.4; <1
CC(=O)c1ccc2c(C(C)(C)C)c[nH]c2c1: CC(=O)C1C=CC2=C(C(C)(C)C)C=NC2=C1; 35.1; 34.8; <1